Computed bond lengths and angles (gas phase, atoms numbered as in the SMILES, hydrogens last)

**CC[Si@](C)(CCl)c1cccc(C#Cc2nc(N)co2)c1**

| bond | length (Å) |
| --- | --- |
| C1-C2 | 1.532 |
| C2-Si3 | 1.867 |
| Si3-C4 | 1.862 |
| Si3-C5 | 1.885 |
| C5-Cl6 | 1.798 |
| Si3-C7 | 1.875 |
| C7:C8 | 1.401 |
| C8:C9 | 1.392 |
| C9:C10 | 1.387 |
| C10:C11 | 1.400 |
| C11-C12 | 1.426 |
| C12#C13 | 1.210 |
| C13-C14 | 1.413 |
| C14:N15 | 1.302 |
| N15:C16 | 1.379 |
| C16-N17 | 1.387 |
| C16:C18 | 1.358 |
| C18:O19 | 1.373 |
| C11:C20 | 1.399 |
| C20:C7 | 1.398 |
| O19:C14 | 1.348 |
| C1-H21 | 1.090 |
| C1-H22 | 1.089 |
| C1-H23 | 1.090 |
| C2-H24 | 1.093 |
| C2-H25 | 1.094 |
| C4-H26 | 1.090 |
| C4-H27 | 1.091 |
| C4-H28 | 1.091 |
| C5-H29 | 1.088 |
| C5-H30 | 1.088 |
| C8-H31 | 1.083 |
| C9-H32 | 1.081 |
| C10-H33 | 1.081 |
| N17-H34 | 1.006 |
| N17-H35 | 1.007 |
| C18-H36 | 1.072 |
| C20-H37 | 1.083 |

| angle | value (degrees) |
| --- | --- |
| C1-C2-Si3 | 113.5 |
| C2-Si3-C4 | 111.8 |
| C2-Si3-C5 | 109.1 |
| C2-Si3-C7 | 109.8 |
| C4-Si3-C5 | 109.3 |
| C4-Si3-C7 | 110.3 |
| C5-Si3-C7 | 106.4 |
| Si3-C5-Cl6 | 110.2 |
| Si3-C7-C8 | 122.0 |
| Si3-C7-C20 | 120.2 |
| C8-C7-C20 | 117.8 |
| C7-C8-C9 | 121.3 |
| C8-C9-C10 | 120.2 |
| C9-C10-C11 | 119.8 |

**ONc1cccc(Oc2ncccc2B(O)O)c1**

| bond | length (Å) |
| --- | --- |
| O1-N2 | 1.421 |
| N2-C3 | 1.413 |
| C3:C4 | 1.395 |
| C4:C5 | 1.387 |
| C5:C6 | 1.390 |
| C6:C7 | 1.384 |
| C7-O8 | 1.393 |
| O8-C9 | 1.371 |
| C9:N10 | 1.315 |
| N10:C11 | 1.340 |
| C11:C12 | 1.383 |
| C12:C13 | 1.392 |
| C13:C14 | 1.392 |
| C14-B15 | 1.568 |
| B15-O16 | 1.357 |
| B15-O17 | 1.364 |
| C7:C18 | 1.384 |
| C18:C3 | 1.391 |
| C14:C9 | 1.406 |
| O1-H19 | 0.960 |
| N2-H20 | 1.012 |
| C4-H21 | 1.082 |
| C5-H22 | 1.081 |
| C6-H23 | 1.080 |
| C11-H24 | 1.082 |
| C12-H25 | 1.079 |
| C13-H26 | 1.081 |
| O16-H27 | 0.963 |
| O17-H28 | 0.959 |
| C18-H29 | 1.078 |

| angle | value (degrees) |
| --- | --- |
| O1-N2-C3 | 111.9 |
| N2-C3-C4 | 118.1 |
| N2-C3-C18 | 121.7 |
| C4-C3-C18 | 120.1 |
| C3-C4-C5 | 119.9 |
| C4-C5-C6 | 120.7 |
| C5-C6-C7 | 118.1 |
| C6-C7-O8 | 119.7 |
| C6-C7-C18 | 122.6 |
| O8-C7-C18 | 117.6 |
| C7-O8-C9 | 118.3 |
| O8-C9-N10 | 117.6 |
| O8-C9-C14 | 116.2 |
| N10-C9-C14 | 126.1 |